Calculated conformers (isolated molecules, atoms numbered as in the SMILES, hydrogens last, from a machine-learned potential, ±0.4 kJ/mol)

**CCO[C@H](O)[C@]1(N)CCCC[C@]1(CO)S(C)(=O)=O**

{"conformer": "1", "shape": "C1-C2-O3-C4 -77°; C2-O3-C4-O5 -65°; O3-C4-O5-H25 147°; O3-C4-C6-N7 75°; C4-C6-N7-H26 24°; C4 on C6 axial; N7 on C6 equatorial; C13 on C12 axial; S15 on C12 equatorial; hydrogen bond O5-H···O17 1.89 Å; hydrogen bond N7-H···O5 2.19 Å; hydrogen bond O14-H···O18 1.98 Å", "energy_above_the_lowest_kj_per_mol": 0.0}
{"conformer": "2", "shape": "C1-C2-O3-C4 -169°; C2-O3-C4-O5 -78°; O3-C4-O5-H25 84°; O3-C4-C6-N7 -180°; C4-C6-N7-H26 -168°; C4 on C6 axial; N7 on C6 equatorial; C13 on C12 axial; S15 on C12 equatorial; hydrogen bond O14-H···O17 1.96 Å", "energy_above_the_lowest_kj_per_mol": 8.2}
{"conformer": "3", "shape": "C1-C2-O3-C4 102°; C2-O3-C4-O5 -66°; O3-C4-O5-H25 -69°; O3-C4-C6-N7 62°; C4-C6-N7-H26 -57°; C4 on C6 equatorial; N7 on C6 axial; C13 on C12 equatorial; S15 on C12 axial; hydrogen bond O14-H···N7 1.98 Å", "energy_above_the_lowest_kj_per_mol": 8.7}
{"conformer": "4", "shape": "C1-C2-O3-C4 -165°; C2-O3-C4-O5 -79°; O3-C4-O5-H25 76°; O3-C4-C6-N7 178°; C4-C6-N7-H26 -70°; C4 on C6 axial; N7 on C6 equatorial; C13 on C12 axial; S15 on C12 equatorial; hydrogen bond O14-H···N7 1.90 Å", "energy_above_the_lowest_kj_per_mol": 14.8}
{"conformer": "5", "shape": "C1-C2-O3-C4 -83°; C2-O3-C4-O5 -96°; O3-C4-O5-H25 57°; O3-C4-C6-N7 58°; C4-C6-N7-H26 38°; C4 on C6 equatorial; N7 on C6 axial; C13 on C12 equatorial; S15 on C12 axial; hydrogen bond O14-H···O5 1.85 Å", "energy_above_the_lowest_kj_per_mol": 18.5}

**CCO[C@H](O)[C@@]1(N)CCCC[C@@]1(CO)S(C)(=O)=O**

{"conformer": "1", "shape": "C1-C2-O3-C4 -61°; C2-O3-C4-O5 -47°; O3-C4-O5-H25 -73°; O3-C4-C6-N7 165°; C4-C6-N7-H26 77°; C4 on C6 axial; N7 on C6 equatorial; C13 on C12 axial; S15 on C12 equatorial; hydrogen bond O5-H···O18 1.83 Å; hydrogen bond N7-H···O5 2.24 Å; hydrogen bond O14-H···N7 1.89 Å", "energy_above_the_lowest_kj_per_mol": 0.0}
{"conformer": "2", "shape": "C1-C2-O3-C4 -178°; C2-O3-C4-O5 -68°; O3-C4-O5-H25 151°; O3-C4-C6-N7 -68°; C4-C6-N7-H26 65°; C4 on C6 axial; N7 on C6 equatorial; C13 on C12 axial; S15 on C12 equatorial; hydrogen bond O5-H···O17 1.96 Å; hydrogen bond N7-H···O14 2.09 Å", "energy_above_the_lowest_kj_per_mol": 4.4}
{"conformer": "3", "shape": "C1-C2-O3-C4 -82°; C2-O3-C4-O5 -68°; O3-C4-O5-H25 -48°; O3-C4-C6-N7 -179°; C4-C6-N7-H26 -57°; C4 on C6 axial; N7 on C6 equatorial; C13 on C12 axial; S15 on C12 equatorial; hydrogen bond O5-H···O17 1.87 Å; hydrogen bond N7-H···O14 2.19 Å; hydrogen bond O14-H···O18 1.90 Å", "energy_above_the_lowest_kj_per_mol": 12.6}
{"conformer": "4", "shape": "C1-C2-O3-C4 -172°; C2-O3-C4-O5 -79°; O3-C4-O5-H25 96°; O3-C4-C6-N7 64°; C4-C6-N7-H26 -58°; C4 on C6 equatorial; N7 on C6 axial; C13 on C12 equatorial; S15 on C12 axial; hydrogen bond N7-H···O14 2.24 Å; hydrogen bond O14-H···O3 1.73 Å", "energy_above_the_lowest_kj_per_mol": 15.2}
{"conformer": "5", "shape": "C1-C2-O3-C4 -175°; C2-O3-C4-O5 -63°; O3-C4-O5-H25 77°; O3-C4-C6-N7 47°; C4-C6-N7-H26 59°; C4 on C6 axial; N7 on C6 equatorial; C13 on C12 axial; S15 on C12 equatorial; hydrogen bond N7-H···O17 2.23 Å; hydrogen bond O14-H···O18 1.99 Å", "energy_above_the_lowest_kj_per_mol": 16.7}